A distorted molecule: calculated positions (Å) and forces (eV/Å, ±0.009); atoms in the order of the SMILES, hydrogens last

C/N=C(/S)CC(C)(C)C

Energy above the relaxed shape: 6.301 eV

atom x y z Fx Fy Fz
C1 1.716 0.757 -1.709 5.085 17.226 -6.460
N2 0.566 1.414 -1.890 -1.057 0.990 0.543
C3 -0.409 0.843 -1.344 0.886 0.233 -2.113
S4 -1.856 1.560 -1.639 -4.911 0.982 0.177
C5 -0.462 -0.506 -0.826 -5.759 3.360 4.458
C6 -0.230 -0.422 0.699 -7.255 -4.109 4.199
C7 -0.494 -2.043 1.355 1.950 0.641 -11.571
C8 0.934 0.125 1.339 2.843 0.982 -2.013
C9 -1.541 0.248 1.462 1.440 0.146 0.535
H10 2.391 1.040 -2.737 -1.627 -1.326 1.631
H11 2.472 1.486 -1.237 -1.070 -1.137 0.587
H12 1.944 -0.053 -1.548 2.776 -15.181 3.506
H13 -1.559 2.727 -2.202 0.706 -0.012 -0.010
H14 0.215 -1.119 -1.104 4.315 -4.135 -2.957
H15 -1.556 -0.815 -1.018 1.899 -0.343 0.490
H16 0.413 -2.551 0.732 -1.767 0.473 1.933
H17 -1.395 -2.532 0.895 0.587 0.782 1.147
H18 -0.315 -1.981 2.283 0.831 -0.029 6.889
H19 1.094 1.093 0.881 0.008 0.858 0.531
H20 1.100 0.157 2.398 -0.869 -0.074 0.520
H21 1.803 -0.373 0.937 0.657 -0.616 0.014
H22 -1.507 1.283 1.178 -0.137 0.830 0.285
H23 -2.536 -0.082 1.147 0.412 -0.489 -0.053
H24 -1.465 0.185 2.631 0.057 -0.056 -2.268